Bond lengths and angles, computed (gas phase, atoms numbered as in the SMILES, hydrogens last)

**COCC(=O)C1CC1**

bond: length (Å)
C1-O2: 1.414
O2-C3: 1.405
C3-C4: 1.524
C4=O5: 1.215
C4-C6: 1.481
C6-C7: 1.517
C7-C8: 1.484
C8-C6: 1.515

angle: value (degrees)
C1-O2-C3: 111.6
O2-C3-C4: 114.3
C3-C4-O5: 119.8
C3-C4-C6: 117.7
O5-C4-C6: 122.5
C4-C6-C7: 116.3
C4-C6-C8: 116.2
C7-C6-C8: 58.6
C6-C7-C8: 60.6
C7-C8-C6: 60.8

**C=C[C@H](S)NC(=O)c1ccccc1**

bond: length (Å)
C1=C2: 1.331
C2-C3: 1.497
C3-S4: 1.839
C3-N5: 1.435
N5-C6: 1.369
C6=O7: 1.220
C6-C8: 1.493
C8:C9: 1.394
C9:C10: 1.388
C10:C11: 1.392
C11:C12: 1.390
C12:C13: 1.390
C13:C8: 1.395

angle: value (degrees)
C1-C2-C3: 125.4
C2-C3-S4: 107.5
C2-C3-N5: 112.4
S4-C3-N5: 113.1
C3-N5-C6: 119.1
N5-C6-O7: 121.9
N5-C6-C8: 116.0
O7-C6-C8: 122.2
C6-C8-C9: 117.5
C6-C8-C13: 122.8
C9-C8-C13: 119.7
C8-C9-C10: 120.1
C9-C10-C11: 120.1
C10-C11-C12: 120.0